Calculated reaction enthalpies from bond strengths (isolated molecules, 298.15 K, bond dissociation enthalpies in kJ/mol, ±2 kJ/mol):

Nc1nncc(F)n1 + F → FF + Nc1nccnn1
Broken: F-C in Nc1nncc(F)n1 518.7, F-H in F 570.3
Formed: F-F in FF 160.4, C-H in Nc1nccnn1 439.2
ΔH = 1089.0 - 599.6 = 489.4 kJ/mol